## Reaction thermochemistry, computed (isolated molecules, 298.15 K, ±0.5 to 1.1 kcal/mol)

{"reaction": "CSC1CC(Cl)C([N+](=O)[O-])C1 + hydrogen chloride, Cl ⇌ CSC1CCC([N+](=O)[O-])C1 + chlorine, ClCl", "reaction_enthalpy_kcal_per_mol": 28.1, "gibbs_energy_of_reaction_kcal_per_mol": 27.6, "log10_k": -20.2}
{"reaction": "O=[N+]([O-])C1CCC(SCCl)C1 + hydrogen chloride, Cl ⇌ CSC1CCC([N+](=O)[O-])C1 + chlorine, ClCl", "reaction_enthalpy_kcal_per_mol": 27.1, "gibbs_energy_of_reaction_kcal_per_mol": 26.1, "log10_k": -19.1}
{"reaction": "COC(O)(c1ccccc1)c1cnccn1 ⇌ O=C(c1ccccc1)c1cnccn1 + methanol, CO", "reaction_enthalpy_kcal_per_mol": 9.5, "gibbs_energy_of_reaction_kcal_per_mol": -3.8, "log10_k": 2.8}
{"reaction": "O=C(O)OCOCCl + hydrogen chloride, Cl ⇌ COCOC(=O)O + chlorine, ClCl", "reaction_enthalpy_kcal_per_mol": 30.5, "gibbs_energy_of_reaction_kcal_per_mol": 29.5, "log10_k": -21.6}
{"reaction": "COCO + O=C(O)O ⇌ COCOC(=O)O + water, O", "reaction_enthalpy_kcal_per_mol": -1.2, "gibbs_energy_of_reaction_kcal_per_mol": -0.6, "log10_k": 0.4}
{"reaction": "CC(C)Oc1cncnn1 + CN1CSCCC2SCCC2C1 ⇌ CC(CN1CSCCC2SCCC2C1)Oc1cncnn1 + methane, C", "reaction_enthalpy_kcal_per_mol": -4.5, "gibbs_energy_of_reaction_kcal_per_mol": -0.5, "log10_k": 0.3}
{"reaction": "CC(CN1CSCCC2C(CCS2=O)C1)Oc1cncnn1 + water, O ⇌ CC(CN1CSCCC2SCCC2C1)Oc1cncnn1 + hydrogen peroxide, OO", "reaction_enthalpy_kcal_per_mol": 50.7, "gibbs_energy_of_reaction_kcal_per_mol": 49.4, "log10_k": -36.2}
{"reaction": "[N-]=[N+]=NC(Cl)C(=O)OCF + hydrogen chloride, Cl ⇌ [N-]=[N+]=NCC(=O)OCF + chlorine, ClCl", "reaction_enthalpy_kcal_per_mol": 26.5, "gibbs_energy_of_reaction_kcal_per_mol": 25.8, "log10_k": -18.9}
{"reaction": "O=C(Cn1ccnn1)OCF ⇌ [N-]=[N+]=NCC(=O)OCF + acetylene, C#C", "reaction_enthalpy_kcal_per_mol": 65.2, "gibbs_energy_of_reaction_kcal_per_mol": 52.6, "log10_k": -38.5}
{"reaction": "O=C(Nc1cccc([N+](=O)[O-])c1)c1ccc(C(F)F)cc1 + water, O ⇌ O=C(Nc1ccccc1)c1ccc(C(F)F)cc1 + nitric acid, O[N+](=O)[O-]", "reaction_enthalpy_kcal_per_mol": 30.2, "gibbs_energy_of_reaction_kcal_per_mol": 28.4, "log10_k": -20.8}
{"reaction": "O=C(Nc1cccc(Cl)c1)c1ccc(C(F)F)cc1 + hydrogen chloride, Cl ⇌ O=C(Nc1ccccc1)c1ccc(C(F)F)cc1 + chlorine, ClCl", "reaction_enthalpy_kcal_per_mol": 29.1, "gibbs_energy_of_reaction_kcal_per_mol": 28.3, "log10_k": -20.7}
{"reaction": "CCSSCC(Cl)CO + hydrogen chloride, Cl ⇌ CCSSCCCO + chlorine, ClCl", "reaction_enthalpy_kcal_per_mol": 31.4, "gibbs_energy_of_reaction_kcal_per_mol": 30.5, "log10_k": -22.4}
{"reaction": "CCSSCCC=O + hydrogen, [H][H] ⇌ CCSSCCCO", "reaction_enthalpy_kcal_per_mol": -16.0, "gibbs_energy_of_reaction_kcal_per_mol": -7.6, "log10_k": 5.5}
{"reaction": "FC(F)(F)OC=C(CCl)CCl + hydrogen chloride, Cl ⇌ CC(=COC(F)(F)F)CCl + chlorine, ClCl", "reaction_enthalpy_kcal_per_mol": 26.5, "gibbs_energy_of_reaction_kcal_per_mol": 25.6, "log10_k": -18.7}
{"reaction": "CC(=COC(F)(F)F)CO + hydrogen chloride, Cl ⇌ CC(=COC(F)(F)F)CCl + water, O", "reaction_enthalpy_kcal_per_mol": -6.3, "gibbs_energy_of_reaction_kcal_per_mol": -6.5, "log10_k": 4.7}
{"reaction": "Cc1cc(C(O)C#N)no1 ⇌ Cc1cc(C=O)no1 + hydrogen cyanide, C#N", "reaction_enthalpy_kcal_per_mol": 10.5, "gibbs_energy_of_reaction_kcal_per_mol": -0.2, "log10_k": 0.2}
{"reaction": "CS(=O)(=O)N1CCC(CO)CC1 ⇌ CS(=O)(=O)N1CCC(C=O)CC1 + hydrogen, [H][H]", "reaction_enthalpy_kcal_per_mol": 17.9, "gibbs_energy_of_reaction_kcal_per_mol": 9.3, "log10_k": -6.8}
{"reaction": "CS(=O)(=O)N1CCC(C(O)C#N)CC1 ⇌ CS(=O)(=O)N1CCC(C=O)CC1 + hydrogen cyanide, C#N", "reaction_enthalpy_kcal_per_mol": 13.0, "gibbs_energy_of_reaction_kcal_per_mol": 1.8, "log10_k": -1.3}
{"reaction": "Nc1cccc(C2CC=CCC2C(F)(F)F)c1 ⇌ Nc1cccc(C=CC(F)(F)F)c1 + 1,3-butadiene, C=CC=C", "reaction_enthalpy_kcal_per_mol": 38.2, "gibbs_energy_of_reaction_kcal_per_mol": 22.6, "log10_k": -16.6}
{"reaction": "Nc1cc(Cl)cc(C=CC(F)(F)F)c1 + hydrogen chloride, Cl ⇌ Nc1cccc(C=CC(F)(F)F)c1 + chlorine, ClCl", "reaction_enthalpy_kcal_per_mol": 29.2, "gibbs_energy_of_reaction_kcal_per_mol": 28.7, "log10_k": -21.0}
{"reaction": "CC(Br)(CBr)CC(F)CCO ⇌ C=C(C)CC(F)CCO + bromine, BrBr", "reaction_enthalpy_kcal_per_mol": 27.6, "gibbs_energy_of_reaction_kcal_per_mol": 15.7, "log10_k": -11.5}
{"reaction": "C=C(C)CCF + 1-propanol, CCCO ⇌ C=C(C)CC(F)CCO + methane, C", "reaction_enthalpy_kcal_per_mol": -8.0, "gibbs_energy_of_reaction_kcal_per_mol": -5.1, "log10_k": 3.7}